**Calculated reaction thermochemistry (gas phase, 298.15 K, machine-learned potential, ±0.04 eV)**

{"reaction": "CP(C)(=O)c1cccc(-c2ccccc2)c1 + O[N+](=O)[O-] -> CP(C)(=O)c1cccc(-c2ccc([N+](=O)[O-])cc2)c1 + O", "heat_of_reaction_ev": -1.325, "delta_g_ev": -1.258}
{"reaction": "O=S(=O)(CCO)NCC1CC1 + C -> CC1CC1 + CNS(=O)(=O)CCO", "heat_of_reaction_ev": 0.243, "delta_g_ev": 0.133}
{"reaction": "FC(F)(F)c1ccc2cccc(Br)c2c1 + ClCl -> FC(F)(F)c1cc(Cl)c2cccc(Br)c2c1 + Cl", "heat_of_reaction_ev": -1.214, "delta_g_ev": -1.187}
{"reaction": "Cc1c[nH]c2cc(Cc3ccccc3)ccc12 + O[N+](=O)[O-] -> Cc1c[nH]c2cc(Cc3ccc([N+](=O)[O-])cc3)ccc12 + O", "heat_of_reaction_ev": -1.358, "delta_g_ev": -1.281}